**Vibrations, calculated (gas phase, harmonic)**

N#Cc1ccc(C[C@H](O)Oc2ccccc2)cc1, C15H13NO2:

Harmonic vibrations (cm^-1): 23, 38, 47, 62, 80, 130, 135, 166, 239, 240, 276, 344, 378, 395, 411, 413, 419, 444, 512, 534, 548, 565, 596, 628, 655, 664, 703, 708, 765, 766, 818, 832, 837, 858, 881, 907, 942, 957, 979, 980, 992, 998, 1017, 1042, 1046, 1063, 1103, 1120, 1131, 1171, 1197, 1200, 1218, 1223, 1235, 1261, 1283, 1320, 1326, 1352, 1359, 1371, 1396, 1443, 1449, 1484, 1493, 1533, 1548, 1611, 1639, 1652, 1661, 2281, 3064, 3076, 3121, 3183, 3185, 3192, 3198, 3203, 3210, 3212, 3213, 3228, 3786
Zero-point energy: 645.8 kJ/mol
Entropy at 298.15 K (vibrations below 60 cm^-1 counted as 60): 524.7 J/(mol K)
Rotational constants (GHz): 0.955, 0.187, 0.171

N#Cc1ccc(C[C@H](O)c2ccc(N)cc2)cc1, C15H14N2O:

Harmonic vibrations (cm^-1): 20, 37, 41, 64, 89, 130, 154, 187, 204, 268, 284, 290, 323, 347, 372, 406, 408, 416, 425, 473, 504, 544, 549, 569, 581, 616, 650, 656, 720, 739, 746, 763, 834, 836, 844, 850, 855, 865, 954, 965, 975, 979, 990, 1028, 1033, 1041, 1074, 1096, 1125, 1144, 1162, 1195, 1199, 1219, 1230, 1241, 1269, 1307, 1311, 1321, 1340, 1348, 1355, 1390, 1408, 1443, 1474, 1494, 1548, 1559, 1611, 1633, 1657, 1660, 1674, 2280, 2997, 3054, 3108, 3166, 3170, 3179, 3182, 3184, 3188, 3207, 3208, 3571, 3674, 3829
Zero-point energy: 676.5 kJ/mol
Entropy at 298.15 K (vibrations below 60 cm^-1 counted as 60): 532.1 J/(mol K)
Rotational constants (GHz): 0.595, 0.277, 0.206

N#Cc1ccc(C[C@H](O)c2cccs2)cc1, C13H11NOS:

Harmonic vibrations (cm^-1): 22, 36, 42, 65, 99, 148, 161, 174, 258, 281, 330, 346, 375, 408, 412, 479, 504, 540, 549, 568, 602, 634, 656, 662, 716, 721, 755, 765, 838, 846, 855, 862, 870, 919, 945, 975, 990, 1026, 1041, 1060, 1080, 1100, 1121, 1149, 1199, 1219, 1222, 1238, 1257, 1269, 1319, 1334, 1349, 1356, 1394, 1414, 1444, 1482, 1495, 1548, 1580, 1612, 1661, 2280, 3004, 3056, 3111, 3178, 3183, 3207, 3208, 3209, 3226, 3253, 3828
Zero-point energy: 545.0 kJ/mol
Entropy at 298.15 K (vibrations below 60 cm^-1 counted as 60): 503.1 J/(mol K)
Rotational constants (GHz): 0.875, 0.292, 0.244

NC(=O)[C@H](O)CC1CCC1, C7H13NO2:

Harmonic vibrations (cm^-1): 39, 56, 82, 107, 153, 177, 218, 320, 332, 411, 427, 475, 504, 554, 624, 656, 721, 780, 792, 854, 902, 912, 937, 965, 982, 1009, 1073, 1097, 1126, 1145, 1179, 1200, 1230, 1252, 1259, 1267, 1269, 1280, 1302, 1327, 1362, 1382, 1403, 1469, 1482, 1484, 1491, 1518, 1631, 1762, 3004, 3015, 3038, 3049, 3068, 3069, 3086, 3113, 3116, 3132, 3613, 3686, 3752
Zero-point energy: 524.7 kJ/mol
Entropy at 298.15 K (vibrations below 60 cm^-1 counted as 60): 431.7 J/(mol K)
Rotational constants (GHz): 3.057, 0.635, 0.594

NC(=O)[C@H](O)CCF, C4H8FNO2:

Harmonic vibrations (cm^-1): 54, 62, 177, 206, 292, 321, 363, 377, 471, 515, 527, 550, 682, 722, 830, 876, 950, 967, 1070, 1091, 1098, 1155, 1247, 1256, 1322, 1332, 1390, 1406, 1430, 1440, 1462, 1529, 1601, 1762, 3063, 3073, 3080, 3122, 3141, 3602, 3746, 3800
Zero-point energy: 341.9 kJ/mol
Entropy at 298.15 K (vibrations below 60 cm^-1 counted as 60): 380.7 J/(mol K)
Rotational constants (GHz): 2.817, 1.570, 1.381

NC(=O)[C@H](O)CCO, C4H9NO3:

Harmonic vibrations (cm^-1): 51, 63, 180, 232, 269, 300, 349, 367, 391, 501, 518, 536, 599, 695, 720, 838, 875, 938, 978, 1087, 1094, 1100, 1135, 1214, 1250, 1293, 1327, 1342, 1389, 1406, 1452, 1466, 1470, 1535, 1597, 1761, 3032, 3058, 3067, 3082, 3124, 3597, 3723, 3741, 3862
Zero-point energy: 374.5 kJ/mol
Entropy at 298.15 K (vibrations below 60 cm^-1 counted as 60): 384.1 J/(mol K)
Rotational constants (GHz): 2.850, 1.582, 1.392